Conformers (computed, isolated molecules, atoms numbered as in the SMILES, hydrogens last, ±0.4 kJ/mol):

O=Cc1ccc(-c2ccco2)s1

conformer,shape,ΔE (kJ/mol)
1,O1-C2-C3-C4 180°; C5-C6-C7-C8 180°,0.0
2,O1-C2-C3-C4 -180°; C5-C6-C7-C8 0°,1.7
3,O1-C2-C3-C4 0°; C5-C6-C7-C8 179°,6.1
4,O1-C2-C3-C4 0°; C5-C6-C7-C8 0°,6.5

O=C(CNC(=O)c1snc2c1SCCC2)c1nnc[nH]1

conformer,shape,ΔE (kJ/mol)
1,O1-C2-C3-N4 147°; C2-C3-N4-C5 -56°; C3-N4-C5-O6 -10°; N4-C5-C7-S8 -172°; O1-C2-C16-N17 167°,0.0
2,O1-C2-C3-N4 -2°; C2-C3-N4-C5 173°; C3-N4-C5-O6 3°; N4-C5-C7-S8 169°; O1-C2-C16-N17 -180°,0.3
3,O1-C2-C3-N4 -9°; C2-C3-N4-C5 -70°; C3-N4-C5-O6 -9°; N4-C5-C7-S8 163°; O1-C2-C16-N17 -174°,2.4
4,O1-C2-C3-N4 -148°; C2-C3-N4-C5 52°; C3-N4-C5-O6 8°; N4-C5-C7-S8 -20°; O1-C2-C16-N17 -165°,2.9
5,O1-C2-C3-N4 -1°; C2-C3-N4-C5 162°; C3-N4-C5-O6 5°; N4-C5-C7-S8 -1°; O1-C2-C16-N17 179°,4.8

C[C@H]1CC[C@H]1c1ccc(N)cc1

conformer,shape,ΔE (kJ/mol)
1,C4-C5-C6-C7 -11°; C8-C9-N10-H24 -155°,0.0
2,C4-C5-C6-C7 20°; C8-C9-N10-H24 -156°,1.3
3,C4-C5-C6-C7 17°; C8-C9-N10-H24 27°,1.4

C[C@H]1CC[C@@H]1c1ccc(N)cc1

conformer,shape,ΔE (kJ/mol)
1,C4-C5-C6-C7 -50°; C8-C9-N10-H24 156°,0.0
2,C4-C5-C6-C7 43°; C8-C9-N10-H24 155°,3.2
3,C4-C5-C6-C7 -27°; C8-C9-N10-H24 157°,9.7

c1cnc2c(n1)CCCCO2

conformer,shape,ΔE (kJ/mol)
1,differs in other angles,0.0
2,differs in other angles,4.6

C=C[C@H](Cc1ccccc1)S/C=C\C(=C)C

conformer,shape,ΔE (kJ/mol)
1,C1-C2-C3-C4 10°; C2-C3-C4-C5 175°; C3-C4-C5-C6 -76°; C2-C3-S11-C12 66°; C3-S11-C12-C13 150°,0.0
2,C1-C2-C3-C4 -122°; C2-C3-C4-C5 65°; C3-C4-C5-C6 -99°; C2-C3-S11-C12 -63°; C3-S11-C12-C13 -175°,1.3
3,C1-C2-C3-C4 8°; C2-C3-C4-C5 174°; C3-C4-C5-C6 -78°; C2-C3-S11-C12 -149°; C3-S11-C12-C13 -174°,4.7
4,C1-C2-C3-C4 -118°; C2-C3-C4-C5 -60°; C3-C4-C5-C6 -91°; C2-C3-S11-C12 -175°; C3-S11-C12-C13 -152°,5.8
5,C1-C2-C3-C4 113°; C2-C3-C4-C5 61°; C3-C4-C5-C6 -101°; C2-C3-S11-C12 -68°; C3-S11-C12-C13 -176°,6.9